Conformers (calculated, gas phase, atoms numbered as in the SMILES, hydrogens last, from a machine-learned potential, ±0.4 kJ/mol):

C=C(C)N[C@H](CCO)C(=O)O:

conformer: shape | ΔE (kJ/mol)
1: C1-C2-N4-C5 -18°; C2-N4-C5-C6 -157°; N4-C5-C6-C7 66°; C5-C6-C7-O8 -72°; C6-C7-O8-H23 180°; hydrogen bond N4-H···O8 2.04 Å | 0.00
2: C1-C2-N4-C5 -18°; C2-N4-C5-C6 -154°; N4-C5-C6-C7 176°; C5-C6-C7-O8 80°; C6-C7-O8-H23 -75°; hydrogen bond O8-H···O10 1.98 Å | 3.88
3: C1-C2-N4-C5 -144°; C2-N4-C5-C6 179°; N4-C5-C6-C7 -80°; C5-C6-C7-O8 50°; C6-C7-O8-H23 -84°; hydrogen bond N4-H···O8 2.21 Å; hydrogen bond O8-H···O10 2.08 Å | 10.72
4: C1-C2-N4-C5 19°; C2-N4-C5-C6 -108°; N4-C5-C6-C7 62°; C5-C6-C7-O8 -175°; C6-C7-O8-H23 176°; hydrogen bond N4-H···O10 2.17 Å | 10.86
5: C1-C2-N4-C5 136°; C2-N4-C5-C6 -75°; N4-C5-C6-C7 -64°; C5-C6-C7-O8 63°; C6-C7-O8-H23 66°; hydrogen bond N4-H···O8 2.13 Å | 11.56

COC(=O)NCCc1ncno1:

1: C1-O2-C3-O4 0°; O2-C3-N5-C6 -171°; C3-N5-C6-C7 77°; N5-C6-C7-C8 64°; C6-C7-C8-N9 -1° | 0.00
2: C1-O2-C3-O4 0°; O2-C3-N5-C6 170°; C3-N5-C6-C7 -71°; N5-C6-C7-C8 -62°; C6-C7-C8-N9 97° | 7.54
3: C1-O2-C3-O4 1°; O2-C3-N5-C6 -178°; C3-N5-C6-C7 -74°; N5-C6-C7-C8 -177°; C6-C7-C8-N9 23° | 8.82

C=Cc1ccc(-c2ccc(F)cc2)[nH]1:

1: C1-C2-C3-C4 -179°; C5-C6-C7-C8 -27° | 0.00
2: C1-C2-C3-C4 0°; C5-C6-C7-C8 -27° | 5.03

CC(C)[C@]12C[C@H](COc3ncn[nH]3)C[C@H]1C2:

1: C1-C2-C4-C5 61°; C5-C6-C7-O8 -178°; C6-C7-O8-C9 -80°; C7-O8-C9-N10 -3° | 0.00
2: C1-C2-C4-C5 62°; C5-C6-C7-O8 64°; C6-C7-O8-C9 -177°; C7-O8-C9-N10 0° | 0.27
3: C1-C2-C4-C5 62°; C5-C6-C7-O8 65°; C6-C7-O8-C9 178°; C7-O8-C9-N10 0° | 0.35
4: C1-C2-C4-C5 61°; C5-C6-C7-O8 178°; C6-C7-O8-C9 178°; C7-O8-C9-N10 1° | 0.43
5: C1-C2-C4-C5 -63°; C5-C6-C7-O8 -60°; C6-C7-O8-C9 179°; C7-O8-C9-N10 1° | 1.41

O=C(N[C@H]1C[C@@H]2CCCCCC[C@H]2O1)c1ccc(Cl)c(Cl)c1:

1: O1-C2-N3-C4 -8°; C2-N3-C4-C5 77°; O1-C2-C15-C16 -160° | 0.00
2: O1-C2-N3-C4 -7°; C2-N3-C4-C5 79°; O1-C2-C15-C16 19° | 3.56
3: O1-C2-N3-C4 -8°; C2-N3-C4-C5 120°; O1-C2-C15-C16 23° | 5.74
4: O1-C2-N3-C4 -5°; C2-N3-C4-C5 78°; O1-C2-C15-C16 -160° | 7.07
5: O1-C2-N3-C4 -9°; C2-N3-C4-C5 81°; O1-C2-C15-C16 -159° | 7.08

Cc1ccc(C[C@H](CN)C(C)(C)C)cc1:

1: C4-C5-C6-C7 -75°; C5-C6-C7-C8 -54°; C6-C7-C8-N9 94°; C7-C8-N9-H26 -64°; C6-C7-C10-C11 71° | 0.00
2: C4-C5-C6-C7 -66°; C5-C6-C7-C8 -60°; C6-C7-C8-N9 -65°; C7-C8-N9-H26 -174°; C6-C7-C10-C11 -74° | 0.51
3: C4-C5-C6-C7 -127°; C5-C6-C7-C8 -146°; C6-C7-C8-N9 69°; C7-C8-N9-H26 -172°; C6-C7-C10-C11 -47° | 2.45
4: C4-C5-C6-C7 -77°; C5-C6-C7-C8 61°; C6-C7-C8-N9 58°; C7-C8-N9-H26 179°; C6-C7-C10-C11 -42° | 3.89
5: C4-C5-C6-C7 -67°; C5-C6-C7-C8 -97°; C6-C7-C8-N9 48°; C7-C8-N9-H26 175°; C6-C7-C10-C11 55° | 5.23